## Calculated geometry (gas phase, Å, at the energy minimum)

### Nc1ccc(CC(=O)/C=C\c2ccco2)cc1, C14H13NO2

30
Nc1ccc(CC(=O)/C=C\c2ccco2)cc1 C14H13NO2
H 0.1861 -0.7302 -1.8384
C -4.0241 -3.1493 1.0494
O -2.3695 -3.9095 -0.2364
C 0.8298 1.8249 -0.5567
C -0.5064 1.7155 -1.2491
C 2.1025 2.1089 1.4855
H -0.0332 2.1177 1.3856
H -3.6489 -5.3025 0.5807
C 2.0300 1.6982 -1.2500
H -0.3568 1.6465 -2.3276
O -2.1985 0.5873 -0.0047
N 4.5283 2.1278 1.4401
H -4.8892 -3.1351 1.6880
C 0.8877 2.0274 0.8233
H -0.5974 -2.8584 -1.4195
H 2.0142 1.5402 -2.3211
C 3.2533 1.7779 -0.5953
H 4.4991 1.9012 2.4201
C -0.6945 -0.8019 -1.2130
C -1.1529 -2.0478 -0.9616
C -2.2629 -2.5359 -0.1908
H -1.1335 2.5789 -1.0346
H -3.4189 -0.9936 0.8053
H 4.1741 1.6871 -1.1571
C -1.2433 0.4833 -0.7547
C -3.4354 -4.2514 0.5162
H 5.2991 1.6695 0.9837
H 2.1245 2.2739 2.5551
C -3.2673 -2.0339 0.5948
C 3.3039 1.9832 0.7830

Rotational constants (GHz): 1.094, 0.190, 0.184

### CC[C@H]1N[C@@H]1N, C4H10N2

16
CC[C@H]1N[C@@H]1N C4H10N2
H -1.5633 2.2576 0.3161
C -1.5782 1.6616 -0.5971
C 0.1130 0.0543 0.2963
H 1.1972 -1.4273 -0.9197
H 1.9057 -2.6301 1.0725
C -0.2329 0.9873 -0.8278
H 2.5654 -1.1483 1.2225
H -0.2609 0.4130 -1.7548
H -1.8407 2.3205 -1.4230
H 0.5548 1.7370 -0.9328
H -2.3597 0.9098 -0.4962
H -0.7321 -1.5540 1.2259
H 0.2317 0.5057 1.2753
N 1.6878 -1.6490 1.1832
N -0.5707 -1.2552 0.2698
C 0.8830 -1.1832 0.0899

Rotational constants (GHz): 10.272, 1.900, 1.783

### COc1ccn(C#C[C@H]2CC[C@H](CCF)N2B(O)O)n1, C12H17BFN3O3

37
COc1ccn(C#C[C@H]2CC[C@H](CCF)N2B(O)O)n1 C12H17BFN3O3
N 1.4731 -0.8570 -0.7159
O 1.1674 -2.5029 0.9772
C -4.3328 1.8936 1.7741
H 3.0757 -0.8646 -3.0295
C 1.0821 0.8262 -2.3145
H 3.9424 -0.9477 -1.4995
C -3.9779 0.8978 2.7175
C 0.1315 -1.0797 -1.2538
H -5.0816 2.6564 1.8744
O 3.1793 -1.1227 0.9336
C 4.3533 0.7971 -2.5946
C 3.3896 -0.2792 -2.1622
C 0.1907 -0.3749 -2.6129
H -0.7947 -0.1071 -2.9853
F 3.7928 1.6164 -3.5742
N -2.7232 0.5852 1.0457
C 2.1669 0.2386 -1.4036
H 1.4989 1.2891 -3.2035
H 2.5070 0.9763 -0.6727
H -0.0587 -2.1478 -1.3529
C -4.0418 -0.3050 4.7070
O -4.5550 0.7652 3.9174
C -1.7687 0.0111 0.2838
B 1.9515 -1.5106 0.4354
H -4.6024 -0.2804 5.6348
C -0.9211 -0.4954 -0.4071
C -3.5013 1.6547 0.7161
H 5.2565 0.3646 -3.0223
H 0.5100 1.5756 -1.7662
H -2.9796 -0.1620 4.8974
H 3.4663 -1.6145 1.7010
H -4.1839 -1.2566 4.1980
H 4.6263 1.4410 -1.7578
H 1.4951 -2.8842 1.7893
N -3.0132 0.1038 2.2959
H -3.3885 2.1392 -0.2369
H 0.6683 -1.0395 -3.3333

Rotational constants (GHz): 0.647, 0.134, 0.120